# Deprotonation enthalpies (calculated, gas phase, 298.15 K, from a machine-learned potential, ±0.5 kcal/mol)

## COCC(=O)C=CCC(N)=O

ion formed: atom; deprotonation enthalpy (kcal/mol)
- COCC(=O)C=C[CH-]C(N)=O: C; 337.0
- CO[CH-]C(=O)C=CCC(N)=O: C; 344.1
- COCC(=O)C=CCC([NH-])=O: N; 351.4

## COCC(=O)C=CCC=O

- COCC(=O)C=C[CH-]C=O: C; 330.2
- CO[CH-]C(=O)C=CCC=O: C; 353.9

## COCC(=O)C=CCCO

- CO[CH-]C(=O)C=CCCO: C; 348.3
- COCC(=O)C=CCC[O-]: O; 364.2

## COCC(=O)C=CCCl

- CO[CH-]C(=O)C=CCCl: C; 352.0

## COCC(=O)C=CCSC

- CO[CH-]C(=O)C=CCSC: C; 357.5

## COCC(=O)C=CC[N+](=O)[O-]

- COCC(=O)C=C[CH-][N+](=O)[O-]: C; 324.9
- CO[CH-]C(=O)C=CC[N+](=O)[O-]: C; 346.2

## COCC=CC(=O)CBr

- COCC=CC(=O)[CH-]Br: C; 353.4

## COCC=CC(=O)CC(C)(C)C

- COCC=CC(=O)[CH-]C(C)(C)C: C; 358.7

## COCC=CC(=O)CC1CC1

- COCC=CC(=O)[CH-]C1CC1: C; 358.9

## COCC=CC(=O)CCc1ccccc1

- COCC=CC(=O)[CH-]Cc1ccccc1: C; 354.0

## COCC=CC(=O)CCl

- COCC=CC(=O)[CH-]Cl: C; 353.6

## COCC=CC(=O)CF

- COCC=CC(=O)[CH-]F: C; 358.9